Electron affinities of radicals, computed (gas phase, 298.15 K, ±3 kJ/mol)

| radical | anion | electron affinity (kJ/mol) |
| --- | --- | --- |
| C=CCC([NH])CC=C | C=CCC([NH-])CC=C | 106.4 |
| [CH2]C(=O)c1ncccc1Oc1cn[nH]c1OC(C)NO | [CH2-]C(=O)c1ncccc1Oc1cn[nH]c1OC(C)NO | 262.2 |
| CC(=O)c1ncccc1OC1=C(OC(C)NO)[N]N=C1 | CC(=O)c1ncccc1Oc1cn[n-]c1OC(C)NO | 314.2 |
| N#Cc1cc(Cl)cc(C([NH])=O)c1 | N#Cc1cc(Cl)cc(C([NH-])=O)c1 | 356.1 |